Distorted molecules: calculated forces (kcal/mol/Å, ±0.2) and positions (Å); atoms in the order of the SMILES, hydrogens last

C=CC/C(CCO)=N/C:

Energy above the relaxed shape: 182.0 kcal/mol

atom Fx Fy Fz x y z
C1 59.2 -134.7 280.9 1.141 0.689 2.398
C2 105.4 117.8 -160.5 0.625 1.357 1.517
C3 -142.6 -36.0 -18.1 -0.511 1.208 0.804
C4 93.7 64.1 -16.0 -0.484 0.526 -0.496
C5 -184.7 -161.3 -77.9 -0.796 -0.791 -0.601
C6 45.9 1.4 131.0 -0.271 -1.838 0.272
O7 -174.1 -351.6 -116.1 1.246 -1.842 0.313
N8 -21.2 -20.8 -87.0 0.138 1.177 -1.394
C9 132.8 110.8 53.7 0.159 0.349 -2.912
H10 59.5 31.3 -67.0 0.257 0.088 3.286
H11 -61.4 6.7 -52.0 2.203 0.696 2.995
H12 -24.0 -16.9 48.3 1.366 1.912 0.741
H13 -15.1 87.5 -20.9 -0.943 2.072 0.521
H14 -7.0 -29.3 30.0 -1.399 0.877 1.299
H15 72.7 -9.5 -20.4 -2.092 -0.758 -0.247
H16 18.5 50.7 56.6 -0.956 -1.344 -1.698
H17 14.1 28.5 -29.6 -0.644 -2.900 0.300
H18 24.9 -9.4 -43.1 -0.637 -1.541 1.375
H19 113.8 338.0 105.2 1.505 -1.125 0.531
H20 -33.2 2.9 -11.0 0.889 -0.479 -2.749
H21 -24.3 -13.8 -6.3 -0.771 0.328 -3.399
H22 -52.7 -56.5 20.1 0.898 1.222 -3.435

CC(=O)CN[C@H](F)C(=O)O:

Energy above the relaxed shape: 70.7 kcal/mol

atom Fx Fy Fz x y z
C1 -19.7 -44.4 169.0 2.424 1.495 -1.121
C2 -46.4 36.6 -46.9 1.618 0.226 -1.065
O3 15.9 6.9 22.0 1.675 -0.648 -1.916
C4 -35.1 -41.4 -37.3 0.406 0.310 -0.144
N5 -23.3 41.8 104.3 -0.243 -1.059 -0.182
C6 20.6 -65.6 55.2 -1.676 -1.097 0.069
F7 -62.3 49.2 -68.4 -2.208 -0.252 -0.747
C8 24.3 -188.1 -113.2 -1.999 -0.509 1.514
O9 1.6 139.5 58.8 -1.868 0.582 1.779
O10 4.9 -10.9 -70.0 -2.249 -1.617 2.235
H11 -22.6 3.8 -51.9 2.965 1.430 -0.013
H12 99.6 -6.9 -93.7 3.200 1.520 -1.694
H13 -38.0 23.9 -4.5 2.033 2.458 -1.010
H14 29.4 10.6 66.0 0.615 0.490 0.833
H15 8.7 -20.7 -16.0 -0.240 1.200 -0.369
H16 19.5 -42.3 -99.3 -0.133 -1.367 -1.053
H17 42.1 80.6 3.0 -2.197 -2.277 -0.036
H18 -19.4 27.4 123.0 -2.372 -1.291 3.051

O=C([SiH3])/C=C\[C@H](O)CO:

Energy above the relaxed shape: 199.5 kcal/mol

atom Fx Fy Fz x y z
O1 -134.1 74.2 42.6 1.156 0.967 -1.225
C2 124.4 -211.6 -23.0 -0.219 1.592 -0.906
Si3 34.9 148.6 16.1 -0.525 2.952 -1.870
C4 -0.2 90.7 -32.1 -1.183 0.566 -0.450
C5 -106.7 -134.2 73.8 -0.801 -0.427 0.262
C6 209.8 40.3 -20.7 0.253 -1.139 0.748
O7 -19.2 139.7 35.0 1.135 -1.852 -0.505
C8 82.4 -71.1 -58.6 0.209 -2.141 1.792
O9 -195.7 163.3 250.4 1.657 -2.557 2.049
H10 5.2 -16.1 -27.7 -0.087 3.322 -3.170
H11 -29.9 -23.5 -22.4 0.470 3.982 -1.020
H12 -20.6 -0.1 -1.7 -1.835 3.468 -1.588
H13 4.9 17.9 -4.2 -2.260 0.636 -0.568
H14 6.2 52.8 -39.2 -1.624 -1.185 0.758
H15 -30.4 -56.3 -53.5 1.035 -0.101 1.503
H16 -24.6 -86.7 19.0 1.447 -0.833 -0.863
H17 -11.3 -18.7 41.9 -0.192 -1.571 2.583
H18 -16.8 17.9 27.0 -0.202 -3.076 1.337
H19 122.0 -127.0 -222.6 2.089 -2.940 1.470

NC(=O)[C@H]1C[C@@H]1C(N)=O:

Energy above the relaxed shape: 80.3 kcal/mol

atom Fx Fy Fz x y z
N1 176.0 11.2 148.9 2.359 -1.533 -0.898
C2 -67.2 -78.2 -169.0 1.272 -0.901 -1.062
O3 -21.1 47.9 40.1 0.678 -1.373 -2.101
C4 -66.7 3.5 -4.6 0.835 0.169 -0.279
C5 -3.6 75.2 65.1 -0.011 1.205 -0.863
C6 -21.4 24.5 -3.0 -0.672 0.145 -0.034
C7 -40.7 4.0 131.7 -1.174 0.598 1.260
N8 186.4 207.0 177.2 -2.458 0.014 1.726
O9 -11.6 -25.1 -65.6 -0.606 1.306 2.130
H10 -38.9 -49.8 -82.7 2.974 -1.099 0.022
H11 -23.4 24.6 16.1 2.783 -2.246 -1.516
H12 51.5 21.1 75.7 1.304 0.397 0.566
H13 -13.4 -6.4 -61.6 -0.075 1.205 -1.876
H14 5.2 -58.0 -20.0 -0.002 2.287 -0.388
H15 12.3 -15.3 -18.8 -1.391 -0.517 -0.465
H16 -144.3 -154.7 -159.6 -2.870 -0.487 1.171
H17 20.9 -31.2 -69.9 -2.815 0.418 2.677

C=CC[C@H]1C[C@@H]1/C=C/C(F)F:

Energy above the relaxed shape: 18.2 kcal/mol

atom Fx Fy Fz x y z
C1 -1.2 -0.2 -1.0 -0.556 -2.274 -1.214
C2 0.1 -0.9 0.2 -1.369 -1.552 -1.985
C3 0.1 0.2 -0.1 -1.364 -0.055 -2.097
C4 0.3 0.8 -0.4 -0.250 0.624 -1.351
C5 0.8 -0.2 -0.7 -0.441 2.007 -0.818
C6 0.0 -2.2 1.4 -0.392 0.836 0.139
C7 2.5 3.3 -2.7 0.784 0.662 0.997
C8 0.3 3.4 22.0 0.768 0.105 2.207
C9 -9.8 10.3 47.7 2.005 -0.049 3.009
F10 -4.0 24.7 8.1 2.226 -1.362 3.303
F11 9.4 -47.7 -89.7 1.859 0.718 4.447
H12 0.8 0.3 0.4 0.192 -1.814 -0.585
H13 0.1 0.0 0.0 -0.629 -3.351 -1.191
H14 0.3 0.3 0.3 -2.109 -2.066 -2.590
H15 0.0 0.0 0.2 -1.317 0.223 -3.153
H16 -0.2 0.0 0.0 -2.322 0.331 -1.735
H17 0.0 0.1 -0.1 0.749 0.374 -1.685
H18 0.2 -0.1 0.4 -1.401 2.477 -0.970
H19 -0.1 -0.1 0.1 0.403 2.680 -0.818
H20 0.0 0.0 0.2 -1.335 0.522 0.568
H21 0.0 0.9 0.2 1.730 1.009 0.590
H22 0.8 -0.1 -1.0 -0.146 -0.258 2.662
H23 -0.2 7.4 14.4 2.892 0.339 2.510

C=C[C@H](S)S/C=C\c1ccc(OC)cc1:

Energy above the relaxed shape: 57.5 kcal/mol

atom Fx Fy Fz x y z
C1 20.3 -154.3 114.5 -3.081 4.292 1.187
C2 29.0 68.2 -65.1 -1.783 4.010 1.214
C3 -10.5 1.9 48.3 -1.016 2.993 1.932
S4 5.3 4.2 -40.8 0.201 3.809 3.093
S5 -14.1 12.6 2.4 -0.126 1.788 0.929
C6 0.0 107.5 58.6 -1.550 1.161 0.091
C7 -50.3 -140.6 -81.8 -1.527 0.043 -0.487
C8 17.8 -44.8 -21.2 -0.517 -0.982 -0.654
C9 48.3 46.3 17.9 -0.891 -2.370 -1.022
C10 -118.3 17.1 -9.2 0.124 -3.335 -1.163
C11 69.2 18.8 4.1 1.416 -3.037 -1.045
O12 87.8 -31.9 5.4 2.211 -4.086 -1.219
C13 -70.3 -44.4 -88.8 3.717 -3.874 -1.013
C14 -53.2 52.2 17.4 1.854 -1.759 -0.814
C15 -19.4 -177.8 -32.3 0.846 -0.713 -0.621
H16 26.4 31.1 -19.2 -3.763 3.561 1.790
H17 -52.2 93.5 -74.0 -3.613 4.907 0.667
H18 -12.1 -24.8 22.3 -1.163 4.700 0.541
H19 15.0 -6.6 -7.4 -1.746 2.528 2.631
H20 -13.6 -11.8 26.1 0.905 4.397 2.034
H21 15.7 -7.4 -2.1 -2.458 1.786 0.137
H22 15.8 22.8 15.9 -2.463 -0.360 -0.981
H23 -7.9 -5.4 -0.3 -1.926 -2.600 -1.164
H24 3.1 -11.2 0.4 -0.187 -4.319 -1.445
H25 -12.4 -2.4 1.6 4.233 -4.817 -1.178
H26 12.7 33.1 98.7 3.897 -3.505 -0.116
H27 5.1 16.0 -21.1 4.058 -3.176 -1.731
H28 10.5 -5.4 -5.1 2.859 -1.448 -0.627
H29 52.4 143.5 34.8 1.245 0.115 -0.382